Reaction enthalpies from bond strengths, computed (isolated molecules, 298.15 K, bond dissociation enthalpies in kJ/mol, from a machine-learned potential, ±2 kJ/mol)

C=CC=CC=CCC=C + S (hydrogen sulfide) -> C=CC=CS + C=CCC=C: ΔH 44.3 kJ/mol
  broken: C-C in C=CC=CC=CCC=C 495.6, S-H in S (hydrogen sulfide) 380.5
  formed: C-S in C=CC=CS 366.6, C-H in C=CCC=C 465.2